Conformers of C=C[C@H]1CO[C@H](SC)C1, calculated (isolated molecules, atoms numbered as in the SMILES, hydrogens last, ±0.4 kJ/mol):

| conformer | shape | relative energy (kJ/mol) |
| --- | --- | --- |
| 1 | C1-C2-C3-C4 122°; O5-C6-S7-C8 59° | 0.00 |
| 2 | C1-C2-C3-C4 -104°; O5-C6-S7-C8 62° | 4.83 |
| 3 | C1-C2-C3-C4 -9°; O5-C6-S7-C8 63° | 4.83 |
| 4 | C1-C2-C3-C4 -125°; O5-C6-S7-C8 58° | 5.54 |
| 5 | C1-C2-C3-C4 122°; O5-C6-S7-C8 167° | 10.30 |